Conformers (calculated, isolated molecules, atoms numbered as in the SMILES, hydrogens last, machine-learned potential, ±0.4 kJ/mol)

**O=C(c1ccccc1)[C@H]1CC[C@@H](F)[C@H]1[C@@H](O)C1CCCCC1**

conformer	shape	relative energy (kJ/mol)
1	O1-C2-C3-C4 -176°; O1-C2-C9-C10 -26°; C12-C14-C15-O16 69°; C14-C15-O16-H36 70°; C14-C15-C17-C18 53°; C15 on C17 equatorial; hydrogen bond O16-H···O1 2.06 Å	0.00
2	O1-C2-C3-C4 -168°; O1-C2-C9-C10 -107°; C12-C14-C15-O16 -178°; C14-C15-O16-H36 -90°; C14-C15-C17-C18 174°; C15 on C17 equatorial; hydrogen bond O16-H···O1 2.08 Å	4.64
3	O1-C2-C3-C4 -155°; O1-C2-C9-C10 -71°; C12-C14-C15-O16 155°; C14-C15-O16-H36 -161°; C14-C15-C17-C18 57°; C15 on C17 equatorial	11.36
4	O1-C2-C3-C4 16°; O1-C2-C9-C10 107°; C12-C14-C15-O16 -180°; C14-C15-O16-H36 -156°; C14-C15-C17-C18 176°; C15 on C17 equatorial	12.95
5	O1-C2-C3-C4 -119°; O1-C2-C9-C10 178°; C12-C14-C15-O16 172°; C14-C15-O16-H36 -78°; C14-C15-C17-C18 -49°; C15 on C17 equatorial; hydrogen bond O16-H···O1 2.01 Å	17.53

**COC(=O)[C@H]1CCC[C@@H]1C(C)=O**

conformer	shape	relative energy (kJ/mol)
1	C1-O2-C3-O4 0°; O2-C3-C5-C6 64°; C8-C9-C10-C11 85°	0.00
2	C1-O2-C3-O4 -1°; O2-C3-C5-C6 51°; C8-C9-C10-C11 84°	0.32
3	C1-O2-C3-O4 1°; O2-C3-C5-C6 75°; C8-C9-C10-C11 70°	0.61
4	C1-O2-C3-O4 1°; O2-C3-C5-C6 180°; C8-C9-C10-C11 74°	1.79
5	C1-O2-C3-O4 1°; O2-C3-C5-C6 -177°; C8-C9-C10-C11 80°	1.86

**C=Cn1cc(CN)nn1**

conformer	shape	relative energy (kJ/mol)
1	C1-C2-N3-C4 2°; C4-C5-C6-N7 23°; C5-C6-N7-H16 -172°	0.00
2	C1-C2-N3-C4 2°; C4-C5-C6-N7 -117°; C5-C6-N7-H16 -58°	0.54
3	C1-C2-N3-C4 178°; C4-C5-C6-N7 -23°; C5-C6-N7-H16 172°	3.12
4	C1-C2-N3-C4 178°; C4-C5-C6-N7 117°; C5-C6-N7-H16 57°	3.62

17
C=Cn1cc(CN)nn1 conformer 1, 0.00 kJ/mol
C -0.7699 -1.7591 -2.6082
C 0.2609 -1.9056 -1.7815
N 0.5477 -1.0470 -0.7108
C -0.1139 0.0409 -0.2431
C 0.6339 0.4591 0.8242
C 0.4118 1.6161 1.7366
N -0.9990 1.9985 1.7171
N 1.7001 -0.3822 0.9606
N 1.6478 -1.2885 0.0328
H -0.9132 -2.4717 -3.4033
H -1.4748 -0.9467 -2.5195
H 0.9811 -2.7051 -1.8553
H -1.0205 0.4185 -0.6739
H 0.9948 2.4688 1.3868
H 0.7978 1.3485 2.7239
H -1.1323 2.8614 2.2259
H -1.5524 1.2941 2.1878

17
C=Cn1cc(CN)nn1 conformer 2, 0.54 kJ/mol
C 0.7547 1.2925 2.9801
C 0.9756 0.1115 2.4115
N 0.6550 -0.2028 1.0830
C 0.1139 0.5526 0.0937
C 0.0238 -0.2936 -0.9788
C -0.5145 -0.0762 -2.3566
N -1.6696 -0.9021 -2.6981
N 0.5077 -1.5143 -0.5961
N 0.8855 -1.4579 0.6421
H 0.3002 2.1170 2.4523
H 1.0352 1.4425 4.0095
H 1.4232 -0.7263 2.9225
H -0.1458 1.5860 0.2242
H 0.2713 -0.2893 -3.0807
H -0.7837 0.9723 -2.4779
H -1.4166 -1.8768 -2.5952
H -2.4161 -0.7350 -2.0354

17
C=Cn1cc(CN)nn1 conformer 3, 3.12 kJ/mol
C -2.4645 -0.4337 2.5870
C -1.3634 -0.8098 1.9458
N -0.8828 -0.1833 0.7809
C 0.2500 -0.4797 0.0955
C 0.2714 0.4224 -0.9342
C 1.2650 0.5859 -2.0330
N 2.5508 0.0194 -1.6285
N -0.8314 1.2164 -0.8268
N -1.5289 0.8479 0.2085
H -3.0620 0.3931 2.2378
H -2.7645 -0.9694 3.4727
H -0.7429 -1.6322 2.2676
H 0.9190 -1.2685 0.3829
H 1.2981 1.6440 -2.3062
H 0.9232 0.0406 -2.9136
H 3.1852 0.0028 -2.4148
H 2.9776 0.6040 -0.9216

17
C=Cn1cc(CN)nn1 conformer 4, 3.62 kJ/mol
C 1.8326 -2.0287 -2.2622
C 1.1498 -0.9045 -2.0766
N 0.6646 -0.4797 -0.8254
C -0.0072 0.6664 -0.5463
C -0.2495 0.6102 0.8002
C -0.9709 1.5505 1.7119
N -2.1605 0.9929 2.3497
N 0.2790 -0.5587 1.2697
N 0.8276 -1.2133 0.2902
H 2.1653 -2.2819 -3.2554
H 2.0584 -2.6905 -1.4414
H 0.9090 -0.2195 -2.8752
H -0.2392 1.3941 -1.3021
H -1.2569 2.4435 1.1573
H -0.2904 1.8699 2.5005
H -1.8966 0.1622 2.8645
H -2.8151 0.6869 1.6410

**CS[C@](N)(C#N)CCF**

conformer	shape	relative energy (kJ/mol)
1	C1-S2-C3-N4 166°; S2-C3-N4-H13 -67°; S2-C3-C7-C8 171°; C3-C7-C8-F9 63°	0.00
2	C1-S2-C3-N4 172°; S2-C3-N4-H13 70°; S2-C3-C7-C8 -52°; C3-C7-C8-F9 -64°	1.66
3	C1-S2-C3-N4 60°; S2-C3-N4-H13 58°; S2-C3-C7-C8 172°; C3-C7-C8-F9 65°	1.84
4	C1-S2-C3-N4 63°; S2-C3-N4-H13 -59°; S2-C3-C7-C8 -55°; C3-C7-C8-F9 -61°	1.88
5	C1-S2-C3-N4 65°; S2-C3-N4-H13 65°; S2-C3-C7-C8 -171°; C3-C7-C8-F9 83°	4.92

18
CS[C@](N)(C#N)CCF conformer 1, 0.00 kJ/mol
C 1.4065 1.6051 -1.5767
S -0.0063 0.5697 -1.9946
C -0.5707 0.0339 -0.3389
N -1.8899 -0.5137 -0.5764
C -0.5729 1.2102 0.5581
N -0.5614 2.1270 1.2653
C 0.3526 -1.0482 0.2312
C 0.1007 -1.4059 1.6778
F -1.1777 -1.9410 1.8325
H 1.8137 1.9402 -2.5277
H 2.1754 1.0433 -1.0506
H 1.1039 2.4691 -0.9909
H -2.5340 0.2140 -0.8555
H -2.2384 -0.9712 0.2556
H 1.3871 -0.7098 0.1572
H 0.2364 -1.9250 -0.4048
H 0.8097 -2.1625 2.0091
H 0.1654 -0.5352 2.3293

18
CS[C@](N)(C#N)CCF conformer 2, 1.66 kJ/mol
C -2.1258 -0.8679 -0.6868
S -1.5344 0.6595 0.0661
C 0.2472 0.6760 -0.4182
N 0.8366 1.9440 -0.0607
C 0.2959 0.5275 -1.8831
N 0.2954 0.3573 -3.0275
C 1.0486 -0.4789 0.2030
C 0.9234 -0.6176 1.7000
F 1.4402 0.5056 2.3440
H -3.2018 -0.8800 -0.5293
H -1.6921 -1.7468 -0.2149
H -1.9234 -0.8704 -1.7560
H 0.9137 2.0230 0.9444
H 0.2843 2.7124 -0.4181
H 2.0938 -0.3327 -0.0723
H 0.7191 -1.4190 -0.2421
H -0.1157 -0.7139 2.0084
H 1.4951 -1.4781 2.0432

18
CS[C@](N)(C#N)CCF conformer 3, 1.84 kJ/mol
C -0.5151 0.9235 2.6834
S -0.3683 1.6037 1.0232
C -0.0526 0.0749 0.0817
N -1.1735 -0.8364 0.2538
C 1.1513 -0.5753 0.6296
N 2.1107 -1.0807 1.0322
C 0.2332 0.5292 -1.3627
C 0.7201 -0.5656 -2.2824
F -0.2700 -1.5285 -2.4672
H -0.8275 1.7468 3.3208
H 0.4442 0.5427 3.0251
H -1.2635 0.1375 2.6982
H -2.0144 -0.3658 -0.0590
H -1.0459 -1.6521 -0.3335
H -0.6827 0.9682 -1.7606
H 0.9985 1.3081 -1.3440
H 1.5948 -1.0730 -1.8766
H 0.9606 -0.1572 -3.2620

18
CS[C@](N)(C#N)CCF conformer 4, 1.88 kJ/mol
C 0.8707 2.1455 1.2476
S -0.5497 1.2634 0.5863
C 0.3127 -0.0971 -0.3246
N 1.0893 -1.0132 0.4747
C 1.2298 0.5494 -1.2785
N 1.9558 1.0853 -2.0023
C -0.7573 -0.8620 -1.1206
C -1.9165 -1.3839 -0.3039
F -1.4741 -2.2784 0.6668
H 1.4461 1.5174 1.9244
H 1.5014 2.5250 0.4465
H 0.4666 2.9812 1.8131
H 1.8153 -0.5333 0.9884
H 0.4874 -1.5036 1.1222
H -1.1671 -0.1992 -1.8836
H -0.2537 -1.6891 -1.6202
H -2.4471 -0.5862 0.2121
H -2.6096 -1.9213 -0.9485

**CC(=O)c1cc(OCC#N)c(N(C)C)c(NO)n1**

conformer	shape	relative energy (kJ/mol)
1	C1-C2-C4-C5 180°; C5-C6-O7-C8 -1°; C6-O7-C8-C9 -180°; C6-C11-N12-C13 96°; C11-C15-N16-O17 -163°; hydrogen bond O17-H···N18 1.94 Å	0.00
2	C1-C2-C4-C5 -178°; C5-C6-O7-C8 0°; C6-O7-C8-C9 74°; C6-C11-N12-C13 94°; C11-C15-N16-O17 -163°; hydrogen bond O17-H···N18 1.94 Å	0.76
3	C1-C2-C4-C5 174°; C5-C6-O7-C8 -4°; C6-O7-C8-C9 -71°; C6-C11-N12-C13 62°; C11-C15-N16-O17 49°	6.33

**O=C[C@H](O)/C=C/F**

conformer	shape	relative energy (kJ/mol)
1	O1-C2-C3-O4 0°; C2-C3-O4-H10 3°; C2-C3-C5-C6 -116°; hydrogen bond O4-H···O1 2.04 Å	0.00
2	O1-C2-C3-O4 -2°; C2-C3-O4-H10 4°; C2-C3-C5-C6 118°; hydrogen bond O4-H···O1 2.03 Å	0.05
3	O1-C2-C3-O4 6°; C2-C3-O4-H10 -9°; C2-C3-C5-C6 18°; hydrogen bond O4-H···O1 2.06 Å	8.54
4	O1-C2-C3-O4 -141°; C2-C3-O4-H10 71°; C2-C3-C5-C6 113°	13.04

12
O=C[C@H](O)/C=C/F conformer 1, 0.00 kJ/mol
O -0.8032 -1.1969 2.2091
C -0.1015 -0.4480 1.5746
C -0.5619 0.1487 0.2594
O -1.8482 -0.3081 -0.0519
C 0.4160 -0.1937 -0.8214
C 1.1117 0.7486 -1.4395
F 2.0005 0.4583 -2.3947
H 0.9053 -0.1635 1.9161
H -0.5630 1.2383 0.4022
H -2.1247 -0.8604 0.6925
H 0.5355 -1.2333 -1.0949
H 1.0335 1.8100 -1.2515

12
O=C[C@H](O)/C=C/F conformer 2, 0.05 kJ/mol
O 2.3687 -0.5590 -0.6337
C 1.6676 -0.1053 0.2369
C 0.2347 -0.5644 0.4159
O -0.0985 -1.4925 -0.5736
C -0.6775 0.6284 0.4118
C -1.6154 0.7856 -0.5088
F -2.4236 1.8549 -0.4922
H 2.0357 0.6598 0.9372
H 0.1858 -1.0345 1.4090
H 0.7098 -1.6391 -1.0840
H -0.5649 1.3651 1.1964
H -1.8223 0.1011 -1.3148

12
O=C[C@H](O)/C=C/F conformer 3, 8.54 kJ/mol
O -0.2834 -1.5425 1.6946
C -0.3362 -0.3902 1.3383
C -0.8775 -0.0059 -0.0189
O -1.4088 -1.1279 -0.6736
C 0.1649 0.6837 -0.8571
C 1.4624 0.6134 -0.5997
F 2.3620 1.2102 -1.3898
H 0.0037 0.4308 1.9872
H -1.6883 0.7091 0.1674
H -1.1532 -1.8935 -0.1417
H -0.1728 1.2230 -1.7309
H 1.9273 0.0898 0.2240

12
O=C[C@H](O)/C=C/F conformer 4, 13.04 kJ/mol
O 0.0772 1.8172 -1.9967
C 0.2521 0.7361 -1.4964
C 0.4983 0.5199 -0.0096
O 1.4727 -0.4908 0.1696
C -0.7887 0.0760 0.6074
C -0.9533 -1.1422 1.1006
F -2.1255 -1.5154 1.6313
H 0.2385 -0.1980 -2.0860
H 0.8140 1.4721 0.4234
H 2.3240 -0.1426 -0.1008
H -1.6082 0.7806 0.6165
H -0.2012 -1.9129 1.1406